**Heats of reaction, computed (isolated molecules, 298.15 K, machine-learned potential, ±0.7 kcal/mol)**

| reaction | type | heat of reaction (kcal/mol) | ΔG (kcal/mol) |
| --- | --- | --- | --- |
| CC(=O)C1CC(Cl)C1 + water (O) → CC(O)(O)C1CC(Cl)C1 | hydration of the carbonyl group | -6.2 | 6.1 |
| CC(=O)C1CC(Cl)C1 + methanol (CO) → COC(C)(O)C1CC(Cl)C1 | addition of methanol to the carbonyl group | -9.5 | 4.3 |
| CC(=O)C1CC(Cl)C1 + hydrogen ([H][H]) → CC(O)C1CC(Cl)C1 | hydrogenation of the C=O bond | -14.3 | -5.1 |
| CC(=O)C1CC(Cl)C1 + methylamine (CN) → CN=C(C)C1CC(Cl)C1 + water (O) | imine formation with methylamine | -0.7 | 0.3 |
| CS(=O)(=O)c1ncc(C=O)cn1 + hydroxylamine (NO) → CS(=O)(=O)c1ncc(C=NO)cn1 + water (O) | oxime formation | -14.7 | -13.2 |
| CS(=O)(=O)c1ncc(C=O)cn1 + hydrogen ([H][H]) → CS(=O)(=O)c1ncc(CO)cn1 | hydrogenation of the C=O bond | -17.0 | -8.6 |
| CS(=O)(=O)c1ncc(C=O)cn1 + water (O) → CS(=O)(=O)c1ncc(C(O)O)cn1 | hydration of the carbonyl group | -6.4 | 5.1 |
| CS(=O)(=O)c1ncc(C=O)cn1 + methylamine (CN) → CN=Cc1cnc(S(C)(=O)=O)nc1 + water (O) | imine formation with methylamine | -7.7 | -6.3 |
| C=C(O)Cc1ccc(Cl)cc1 + hydrogen chloride (Cl) → CC(O)(Cl)Cc1ccc(Cl)cc1 | addition of hydrogen chloride to the C=C bond | -17.6 | -6.1 |
| C=C(O)Cc1ccc(Cl)cc1 + chlorine (ClCl) → C=C(O)Cc1ccc(Cl)cc1Cl + hydrogen chloride (Cl) | chlorination of the aromatic ring | -28.5 | -27.7 |
| C=C(O)Cc1ccc(Cl)cc1 + methane (C) → vinyl alcohol (C=CO) + CCc1ccc(Cl)cc1 | exchange of groups with methane | 7.6 | 5.5 |
| C=C(O)Cc1ccc(Cl)cc1 + water (O) → OCC(O)Cc1ccc(Cl)cc1 | addition of water to the C=C bond | -5.5 | 6.0 |
| OB(O)C1CCSCC1 + chlorine (ClCl) → OB(O)C1CCSC(Cl)C1 + hydrogen chloride (Cl) | chlorination of a saturated carbon | -30.0 | -29.5 |
| OB(O)C1CCSCC1 + chlorine (ClCl) → OB(O)C1(Cl)CCSCC1 + hydrogen chloride (Cl) | chlorination of a saturated carbon | -32.4 | -31.2 |
| OB(O)C1CCSCC1 + hydrogen peroxide (OO) → O=S1CCC(B(O)O)CC1 + water (O) | oxidation of the sulfur atom with hydrogen peroxide | -53.0 | -51.6 |
| CC(=O)Nc1nc(C(C)=O)cc(S(C)(=O)=O)n1 + water (O) → CC(=O)Nc1nc(C(C)(O)O)cc(S(C)(=O)=O)n1 | hydration of the carbonyl group | -5.9 | 6.1 |
| CC(=O)Nc1nc(C(C)=O)cc(S(C)(=O)=O)n1 + methane (C) → ethane (CC) + CC(=O)Nc1nc(C=O)cc(S(C)(=O)=O)n1 | exchange of groups with methane | 10.7 | 9.9 |
| CC(=O)Nc1nc(C(C)=O)cc(S(C)(=O)=O)n1 + methanol (CO) → COC(C)(O)c1cc(S(C)(=O)=O)nc(NC(C)=O)n1 | addition of methanol to the carbonyl group | -10.5 | 3.1 |
| CCc1cc(C(C)(C)C)on1 + chlorine (ClCl) → CCc1cc(C(C)(C)CCl)on1 + hydrogen chloride (Cl) | chlorination of a saturated carbon | -27.9 | -27.2 |
| CCc1cc(C(C)(C)C)on1 + chlorine (ClCl) → CCc1noc(C(C)(C)C)c1Cl + hydrogen chloride (Cl) | chlorination of the aromatic ring | -25.1 | -24.3 |
| CCc1cc(C(C)(C)C)on1 + nitric acid (O[N+](=O)[O-]) → CCc1noc(C(C)(C)C)c1[N+](=O)[O-] + water (O) | nitration of the aromatic ring with nitric acid | -24.2 | -21.7 |
| CCc1cc(C(C)(C)C)on1 + methane (C) → ethane (CC) + CCc1cc(C(C)C)on1 | exchange of groups with methane | 5.1 | 3.7 |